# Vibrations, computed (isolated molecules, harmonic)

## N#Cc1ocnc1CO, C5H4N2O2

Vibrational wavenumbers, cm⁻¹: 56, 127, 157, 175, 288, 364, 407, 477, 555, 587, 647, 681, 782, 876, 954, 977, 1074, 1094, 1160, 1205, 1272, 1303, 1371, 1372, 1437, 1510, 1546, 1656, 2289, 3026, 3121, 3288, 3818
Zero-point energy: 2.458 eV
Entropy at 298.15 K (vibrations below 60 cm^-1 counted as 60): 370.9 J/(mol K)
Rotational constants (GHz): 2.304, 1.521, 0.950

## C/C=C/OCCc1ccccc1, C11H14O

Vibrational wavenumbers, cm⁻¹: 23, 54, 68, 87, 158, 178, 218, 262, 301, 329, 348, 375, 411, 506, 589, 629, 660, 711, 765, 790, 823, 834, 860, 925, 939, 962, 988, 1005, 1019, 1027, 1046, 1050, 1066, 1096, 1113, 1138, 1173, 1199, 1225, 1227, 1240, 1311, 1320, 1325, 1336, 1363, 1368, 1422, 1425, 1488, 1490, 1500, 1509, 1525, 1534, 1633, 1656, 1713, 3005, 3031, 3049, 3058, 3091, 3111, 3114, 3168, 3171, 3186, 3188, 3191, 3195, 3208
Zero-point energy: 6.082 eV
Entropy at 298.15 K (vibrations below 60 cm^-1 counted as 60): 454.4 J/(mol K)
Rotational constants (GHz): 2.265, 0.344, 0.333